Isomers, calculated (isolated molecules, 298.15 K)

C6H11NO3Si (±0.2 kcal/mol):

| isomer | relative enthalpy (kcal/mol) |
| --- | --- |
| CC(=O)NCOC(=O)/C=C/[SiH3] | 0.9 |
| CC(=O)NCOC(=O)/C=C\[SiH3] | 0.0 |

C15H18O2 (±0.3 kcal/mol):

| isomer | relative enthalpy (kcal/mol) |
| --- | --- |
| C=CC[C@@H](/C=C\c1ccc(OC)cc1)OC=C | 0.8 |
| C=CC[C@@H](/C=C/c1ccc(OC)cc1)OC=C | 0.0 |

C5H9N5O2S (±0.2 kcal/mol):

| isomer | relative enthalpy (kcal/mol) |
| --- | --- |
| CS/C(=N\OCCO)c1nn[nH]n1 | 0.8 |
| CS/C(=N/OCCO)c1nn[nH]n1 | 0.0 |

C5H12ClO2P (±0.4 kcal/mol):

| isomer | relative enthalpy (kcal/mol) |
| --- | --- |
| CO[C@@](O)(CCl)P(C)C | 18.8 |
| CO[C@@](O)(Cl)CP(C)C | 9.2 |
| CP(C)C(O)(O)CCCl | 6.4 |
| CP(C)CC(O)(O)CCl | 0.0 |

C6H13NS (±0.18 kcal/mol):

| isomer | relative enthalpy (kcal/mol) |
| --- | --- |
| CCC/N=C\CSC | 3.8 |
| CCC/N=C/CSC | 0.0 |

C14H15F3O (±0.3 kcal/mol):

| isomer | relative enthalpy (kcal/mol) |
| --- | --- |
| Cc1ccc([C@@H]2C=CCC[C@@H]2OC(F)(F)F)cc1 | 1.3 |
| Cc1ccc([C@@H]2C=CCC[C@H]2OC(F)(F)F)cc1 | 0.0 |

C14H22ClFN4O3 (±0.3 kcal/mol):

| isomer | relative enthalpy (kcal/mol) |
| --- | --- |
| Cc1ccc(O[C@@H](F)[C@@](CCl)(C[N+](=O)[O-])C(C)(C)C)nc1NN | 1.1 |
| Cc1ccc(O[C@@H](F)[C@](CCl)(C[N+](=O)[O-])C(C)(C)C)nc1NN | 0.0 |

C11H10N2O5 (±0.3 kcal/mol):

| isomer | relative enthalpy (kcal/mol) |
| --- | --- |
| NC(=O)/C=C\C(=O)OCc1ccc([N+](=O)[O-])cc1 | 2.4 |
| NC(=O)/C=C/C(=O)OCc1ccc([N+](=O)[O-])cc1 | 0.0 |